**Computed proton affinities (gas phase, 298.15 K, ±0.6 kcal/mol)**

**C[Si](C)(C)c1ccc(SC2(C(=O)NCSc3cnccn3)CO2)[nH]1**

ion formed: atom | proton affinity (kcal/mol)
- C[Si](C)(C)c1ccc(SC2(C(=O)NCSc3cncc[nH+]3)CO2)[nH]1: N | 230.5
- C[Si](C)(C)c1ccc(SC2(C(=O)NCSc3c[nH+]ccn3)CO2)[nH]1: N | 219.8
- C[Si](C)(C)c1ccc(SC2(C(=[OH+])NCSc3cnccn3)CO2)[nH]1: O | 218.3
- C[Si](C)(C)c1ccc([SH+]C2(C(=O)NCSc3cnccn3)CO2)[nH]1: S | 200.8
- C[Si](C)(C)c1ccc(SC2(C(=O)NC[SH+]c3cnccn3)CO2)[nH]1: S | 200.8

**CCOC1CNc2c(CC(F)c3cnncn3)coc2CC1Br**

- CCOC1C[NH2+]c2c(CC(F)c3cnncn3)coc2CC1Br: N | 225.6
- CCOC1CNc2c(CC(F)c3c[nH+]ncn3)coc2CC1Br: N | 221.8
- CCOC1CNc2c(CC(F)c3cn[nH+]cn3)coc2CC1Br: N | 219.9
- CC[OH+]C1CNc2c(CC(F)c3cnncn3)coc2CC1Br: O | 214.2

**N#CCNC(=S)Nc1ccc([N+](=O)[O-])cc1**

- N#CCNC(=[SH+])Nc1ccc([N+](=O)[O-])cc1: S | 207.9

**CC(C)c1cccc(C(=O)OCO)c1**

- CC(C)c1cccc(C(=[OH+])OCO)c1: O | 205.0
- CC(C)c1cccc(C(=O)[OH+]CO)c1: O | 184.1

**N#Cc1ccc(OO)cc1**

- [NH+]#Cc1ccc(OO)cc1: N | 198.2
- N#Cc1ccc([OH+]O)cc1: O | 164.3

**COP(OC)OCc1ccc(N)cc1**

- CO[PH+](OC)OCc1ccc(N)cc1: P | 232.1
- COP(OC)OCc1ccc([NH3+])cc1: N | 212.3
- COP(OCc1ccc(N)cc1)[OH+]C: O | 211.3
- COP(OC)[OH+]Cc1ccc(N)cc1: O | 207.8